# Molecules in contact (computed, gas phase, best geometry found, against the relaxed molecules far apart, ±0.004 eV)

| pair | interaction energy (eV) | closest contact |
| --- | --- | --- |
| butane, CCCC with hydrazine, NN | -0.091 | H···H 2.16 Å |
| thiophene, c1ccsc1 with hydrazine, NN | -0.149 | H···H 2.36 Å |
| C=CC(=O)C=O with furan, c1ccoc1 | -0.210 | C···O 2.82 Å |
| OCC1CC1 with benzene, c1ccccc1 | -0.185 | H···H 2.39 Å |
| CC(C)[C@@H](C)F with hydrogen cyanide, C#N | -0.184 | F···H 2.03 Å |
| COC[C@@H](N)O with fluoromethane, CF | -0.133 | H···F 2.18 Å |